Calculated bonds broken and formed (isolated molecules, 298.15 K, bond dissociation enthalpies in kJ/mol, ±3 kJ/mol):

C#CCC=Cc1cccc(C(C)(C)C)c1 + hydrogen ([H][H]) → C=Cc1cccc(C(C)(C)C)c1 + propyne (C#CC); broken C-C in C#CCC=Cc1cccc(C(C)(C)C)c1 379, H-H in hydrogen ([H][H]) 435; formed C-H in C=Cc1cccc(C(C)(C)C)c1 468, C-H in propyne (C#CC) 383; ΔH 814 - 851 = -37 kJ/mol